## Computed isomers (isolated molecules, 298.15 K, from a machine-learned potential, ±0.3 kcal/mol)

### C18H22N2OS2

{"isomer": "C=C[C@H]1S[C@H]2CCCC[C@@]2(/N=C/c2ccccc2)[C@]1(S)/C=N/O", "relative_enthalpy_kcal_per_mol": 0.4}
{"isomer": "C=C[C@H]1S[C@H]2CCCC[C@@]2(/N=C/c2ccccc2)[C@@]1(S)/C=N\\O", "relative_enthalpy_kcal_per_mol": 1.4}
{"isomer": "C=C[C@H]1S[C@H]2CCCC[C@]2(/N=C/c2ccccc2)[C@]1(S)/C=N/O", "relative_enthalpy_kcal_per_mol": 0.0}
{"isomer": "C=C[C@H]1S[C@H]2CCCC[C@@]2(/N=C/c2ccccc2)[C@@]1(S)/C=N/O", "relative_enthalpy_kcal_per_mol": 0.7}

### C11H8N8O

{"isomer": "NC(=O)/C(=C\\c1nc[nH]n1)c1cc2cnnnc2cn1", "relative_enthalpy_kcal_per_mol": 0.9}
{"isomer": "NC(=O)/C(=C/c1nc[nH]n1)c1cc2cnnnc2cn1", "relative_enthalpy_kcal_per_mol": 0.0}